Conformers (computed, gas phase, atoms numbered as in the SMILES, hydrogens last, from a machine-learned potential, ±0.4 kJ/mol):

**CCOc1nc2c([nH]1)[C@@]1(C#N)CC[C@@H](O)C[C@H]1CCS2**

| conformer | shape | energy above the lowest (kJ/mol) |
| --- | --- | --- |
| 1 | C1-C2-O3-C4 177°; C2-O3-C4-N5 -1°; C13-C14-O15-H32 -63°; C7 on C9 equatorial; C10 on C9 axial; O15 on C14 axial; C18 on C17 axial | 0.0 |
| 2 | C1-C2-O3-C4 80°; C2-O3-C4-N5 2°; C13-C14-O15-H32 -62°; C7 on C9 equatorial; C10 on C9 axial; O15 on C14 axial; C18 on C17 axial | 0.4 |
| 3 | C1-C2-O3-C4 -179°; C2-O3-C4-N5 -1°; C13-C14-O15-H32 -178°; C7 on C9 equatorial; C10 on C9 axial; O15 on C14 axial; C18 on C17 axial | 1.2 |
| 4 | C1-C2-O3-C4 180°; C2-O3-C4-N5 0°; C13-C14-O15-H32 -64°; C7 on C9 equatorial; C10 on C9 axial; O15 on C14 axial; C18 on C17 axial | 9.2 |
| 5 | C1-C2-O3-C4 80°; C2-O3-C4-N5 3°; C13-C14-O15-H32 -65°; C7 on C9 equatorial; C10 on C9 axial; O15 on C14 axial; C18 on C17 axial | 9.7 |

**CCOc1nc2c([nH]1)[C@@]1(C#N)CC[C@H](O)C[C@@H]1CCS2**

| conformer | shape | energy above the lowest (kJ/mol) |
| --- | --- | --- |
| 1 | C1-C2-O3-C4 -179°; C2-O3-C4-N5 -2°; C13-C14-O15-H32 -179°; C7 on C9 equatorial; C10 on C9 axial; O15 on C14 equatorial; C18 on C17 equatorial | 0.0 |
| 2 | C1-C2-O3-C4 -180°; C2-O3-C4-N5 -2°; C13-C14-O15-H32 60°; C7 on C9 equatorial; C10 on C9 axial; O15 on C14 equatorial; C18 on C17 equatorial | 0.4 |
| 3 | C1-C2-O3-C4 82°; C2-O3-C4-N5 0°; C13-C14-O15-H32 -178°; C7 on C9 equatorial; C10 on C9 axial; O15 on C14 equatorial; C18 on C17 equatorial | 0.6 |
| 4 | C1-C2-O3-C4 -79°; C2-O3-C4-N5 -6°; C13-C14-O15-H32 59°; C7 on C9 equatorial; C10 on C9 axial; O15 on C14 equatorial; C18 on C17 equatorial | 0.7 |
| 5 | C1-C2-O3-C4 81°; C2-O3-C4-N5 1°; C13-C14-O15-H32 59°; C7 on C9 equatorial; C10 on C9 axial; O15 on C14 equatorial; C18 on C17 equatorial | 0.9 |

**CCOc1nc2c([nH]1)[C@@]1(C#N)CC[C@H](O)C[C@H]1CCS2**

| conformer | shape | energy above the lowest (kJ/mol) |
| --- | --- | --- |
| 1 | C1-C2-O3-C4 -180°; C2-O3-C4-N5 -1°; C13-C14-O15-H32 -61°; C7 on C9 equatorial; C10 on C9 axial; O15 on C14 equatorial; C18 on C17 axial | 0.0 |
| 2 | C1-C2-O3-C4 81°; C2-O3-C4-N5 4°; C13-C14-O15-H32 -61°; C7 on C9 equatorial; C10 on C9 axial; O15 on C14 equatorial; C18 on C17 axial | 0.6 |
| 3 | C1-C2-O3-C4 -178°; C2-O3-C4-N5 0°; C13-C14-O15-H32 59°; C7 on C9 equatorial; C10 on C9 axial; O15 on C14 equatorial; C18 on C17 axial | 1.2 |
| 4 | C1-C2-O3-C4 80°; C2-O3-C4-N5 3°; C13-C14-O15-H32 179°; C7 on C9 equatorial; C10 on C9 axial; O15 on C14 equatorial; C18 on C17 axial | 2.2 |

**N#C[C@@H]1CCC[C@@H](C#N)O1**

| conformer | shape | energy above the lowest (kJ/mol) |
| --- | --- | --- |
| 1 | C2 on C3 equatorial; C8 on C7 axial | 0.0 |
| 2 | differs in other angles | 22.5 |
| 3 | differs in other angles | 23.5 |

**O/N=C\C1(Nc2ccccc2)CC1**

| conformer | shape | energy above the lowest (kJ/mol) |
| --- | --- | --- |
| 1 | H14-O1-N2-C3 180°; N2-C3-C4-N5 54°; C3-C4-N5-C6 62°; C4-N5-C6-C7 22° | 0.0 |
| 2 | H14-O1-N2-C3 180°; N2-C3-C4-N5 179°; C3-C4-N5-C6 63°; C4-N5-C6-C7 -164° | 1.2 |
| 3 | H14-O1-N2-C3 -178°; N2-C3-C4-N5 123°; C3-C4-N5-C6 -88°; C4-N5-C6-C7 -168° | 10.8 |

**C#C[C@@]1(P(C)C)C[C@H]2CCC[C@@H]2CCN1**

| conformer | shape | energy above the lowest (kJ/mol) |
| --- | --- | --- |
| 1 | C2-C3-P4-C5 41° | 0.0 |
| 2 | C2-C3-P4-C5 161° | 5.2 |
| 3 | C2-C3-P4-C5 -73° | 6.8 |
| 4 | C2-C3-P4-C5 -64° | 12.8 |
| 5 | C2-C3-P4-C5 54° | 13.4 |